Effects of one substituent, calculated (isolated molecules, 298.15 K, from a machine-learned potential, ±3 kJ/mol):

**Bond dissociation enthalpy**

| substituent | molecule | product | bond dissociation enthalpy (kJ/mol) |
| --- | --- | --- | --- |
| dimethylamino | CN(C)CC(=O)NCc1ccc(N)cc1 | [CH2]N(C)C + Nc1ccc(CN[C]=O)cc1 | 343 |
| cyclopropyl | Nc1ccc(CNC(=O)CC2CC2)cc1 | Nc1ccc(CN[C]=O)cc1 + [CH2]C1CC1 | 357 |
| ethyl | CCCC(=O)NCc1ccc(N)cc1 | [CH2]CC + Nc1ccc(CN[C]=O)cc1 | 369 |
| H | CC(=O)NCc1ccc(N)cc1 | [CH3] + Nc1ccc(CN[C]=O)cc1 | 369 |
| tert-butyl | CC(C)(C)CC(=O)NCc1ccc(N)cc1 | [CH2]C(C)(C)C + Nc1ccc(CN[C]=O)cc1 | 371 |
| difluoromethyl | Nc1ccc(CNC(=O)CC(F)F)cc1 | Nc1ccc(CN[C]=O)cc1 + [CH2]C(F)F | 375 |

| substituent | molecule | product | bond dissociation enthalpy (kJ/mol) |
| --- | --- | --- | --- |
| ethynyl | C#CCOC[N+](=O)[O-] | C#C[CH]OC[N+](=O)[O-] + [H] | 363 |
| phenyl | O=[N+]([O-])COCc1ccccc1 | O=[N+]([O-])CO[CH]c1ccccc1 + [H] | 363 |
| acetyl | CC(=O)COC[N+](=O)[O-] | CC(=O)[CH]OC[N+](=O)[O-] + [H] | 366 |
| carboxy | O=C(O)COC[N+](=O)[O-] | O=C(O)[CH]OC[N+](=O)[O-] + [H] | 379 |
| methoxycarbonyl | COC(=O)COC[N+](=O)[O-] | COC(=O)[CH]OC[N+](=O)[O-] + [H] | 380 |
| dimethylamino | CN(C)COC[N+](=O)[O-] | CN(C)[CH]OC[N+](=O)[O-] + [H] | 396 |
| methylsulfonyl | CS(=O)(=O)COC[N+](=O)[O-] | CS(=O)(=O)[CH]OC[N+](=O)[O-] + [H] | 403 |
| H | COC[N+](=O)[O-] | [CH2]OC[N+](=O)[O-] + [H] | 405 |
| nitro | O=[N+]([O-])COC[N+](=O)[O-] | O=[N+]([O-])[CH]OC[N+](=O)[O-] + [H] | 405 |
| mercapto | O=[N+]([O-])COCS | O=[N+]([O-])CO[CH]S + [H] | 405 |
| isopropyl | CC(C)COC[N+](=O)[O-] | CC(C)[CH]OC[N+](=O)[O-] + [H] | 411 |
| benzyl | O=[N+]([O-])COCCc1ccccc1 | O=[N+]([O-])CO[CH]Cc1ccccc1 + [H] | 411 |
| aminomethyl | NCCOC[N+](=O)[O-] | NC[CH]OC[N+](=O)[O-] + [H] | 411 |
| hydroxy | O=[N+]([O-])COCO | O=[N+]([O-])CO[CH]O + [H] | 413 |
| hydroxymethyl | O=[N+]([O-])COCCO | O=[N+]([O-])CO[CH]CO + [H] | 414 |
| methoxy | COCOC[N+](=O)[O-] | CO[CH]OC[N+](=O)[O-] + [H] | 414 |
| acetamido | CC(=O)NCOC[N+](=O)[O-] | CC(=O)N[CH]OC[N+](=O)[O-] + [H] | 415 |
| trifluoromethyl | O=[N+]([O-])COCC(F)(F)F | O=[N+]([O-])CO[CH]C(F)(F)F + [H] | 419 |
| acetoxy | CC(=O)OCOC[N+](=O)[O-] | CC(=O)O[CH]OC[N+](=O)[O-] + [H] | 424 |
| fluoro | O=[N+]([O-])COCF | O=[N+]([O-])CO[CH]F + [H] | 424 |

**Oxidation of the C(=O)-H group with hydrogen peroxide with OO**

| substituent | molecule | product | reaction enthalpy (kJ/mol) |
| --- | --- | --- | --- |
| amino | NC(CC=O)CC1CC1 | NC(CC(=O)O)CC1CC1 + O | -376 |
| benzyl | O=CCC(Cc1ccccc1)CC1CC1 | O=C(O)CC(Cc1ccccc1)CC1CC1 + O | -373 |
| difluoromethyl | O=CCC(CC1CC1)C(F)F | O=C(O)CC(CC1CC1)C(F)F + O | -373 |
| silyl | O=CCC([SiH3])CC1CC1 | O=C(O)CC([SiH3])CC1CC1 + O | -373 |
| methyl | CC(CC=O)CC1CC1 | CC(CC(=O)O)CC1CC1 + O | -372 |
| cyclopropyl | O=CCC(CC1CC1)C1CC1 | O=C(O)CC(CC1CC1)C1CC1 + O | -372 |
| H | O=CCCCC1CC1 | O=C(O)CCCC1CC1 + O | -372 |
| 2-thienyl | O=CCC(CC1CC1)c1cccs1 | O=C(O)CC(CC1CC1)c1cccs1 + O | -370 |
| vinyl | C=CC(CC=O)CC1CC1 | C=CC(CC(=O)O)CC1CC1 + O | -368 |